Computed reaction thermochemistry (isolated molecules, 298.15 K, ±0.016 to 0.04 eV):

| reaction | type | ΔH (eV) | Gibbs energy of reaction (eV) |
| --- | --- | --- | --- |
| Cc1ccc(C=CC(C)(C)C)cc1 + chlorine, ClCl ⇌ CC(C)(C)C=Cc1ccc(CCl)cc1 + hydrogen chloride, Cl | chlorination of a saturated carbon | -1.192 | -1.142 |
| Cc1ccc(C=CC(C)(C)C)cc1 + water, O ⇌ Cc1ccc(CC(O)C(C)(C)C)cc1 | addition of water to the C=C bond | -0.375 | 0.127 |
| Cc1ccc(C=CC(C)(C)C)cc1 + 1,3-butadiene, C=CC=C ⇌ Cc1ccc(C2CC=CCC2C(C)(C)C)cc1 | Diels-Alder reaction with 1,3-butadiene | -1.376 | -0.687 |
| Cc1ccc(C=CC(C)(C)C)cc1 + hydrogen bromide, Br ⇌ Cc1ccc(CC(Br)C(C)(C)C)cc1 | addition of hydrogen bromide to the C=C bond | -0.613 | -0.123 |
| Cc1ccc(C=CC(C)(C)C)cc1 + nitric acid, O[N+](=O)[O-] ⇌ Cc1ccc(C=CC(C)(C)C)cc1[N+](=O)[O-] + water, O | nitration of the aromatic ring with nitric acid | -1.270 | -1.170 |
| Cc1ccc(C=CC(C)(C)C)cc1 + chlorine, ClCl ⇌ Cc1ccc(C=CC(C)(C)C)c(Cl)c1 + hydrogen chloride, Cl | chlorination of the aromatic ring | -1.282 | -1.250 |
| Cc1ccc(C=CC(C)(C)C)cc1 + hydrogen chloride, Cl ⇌ Cc1ccc(C(Cl)CC(C)(C)C)cc1 | addition of hydrogen chloride to the C=C bond | -0.483 | 0.008 |
| Cc1ccc(C=CC(C)(C)C)cc1 + methane, C ⇌ C=CC(C)(C)C + Cc1ccc(C)cc1 | exchange of groups with methane | 0.309 | 0.204 |
| Cc1ccc(C=CC2CC2)cc1 + bromine, BrBr ⇌ Cc1ccc(C(Br)C(Br)C2CC2)cc1 | addition of bromine to the C=C bond | -1.155 | -0.623 |
| Cc1ccc(C=CC2CC2)cc1 + chlorine, ClCl ⇌ ClCc1ccc(C=CC2CC2)cc1 + hydrogen chloride, Cl | chlorination of a saturated carbon | -1.189 | -1.138 |
| Cc1ccc(C=CC2CC2)cc1 + water, O ⇌ Cc1ccc(CC(O)C2CC2)cc1 | addition of water to the C=C bond | -0.408 | 0.093 |
| Cc1ccc(C=CC2CC2)cc1 + hydrogen bromide, Br ⇌ Cc1ccc(C(Br)CC2CC2)cc1 | addition of hydrogen bromide to the C=C bond | -0.657 | -0.177 |
| Cc1ccc(C=CC2CC2)cc1 + hydrogen bromide, Br ⇌ Cc1ccc(CC(Br)C2CC2)cc1 | addition of hydrogen bromide to the C=C bond | -0.714 | -0.226 |
| Cc1ccc(C=CC2CC2)cc1 + chlorine, ClCl ⇌ Cc1ccc(C=CC2CC2Cl)cc1 + hydrogen chloride, Cl | chlorination of a saturated carbon | -1.241 | -1.215 |
| Cc1ccc(C=CC2CC2)cc1 + 1,3-butadiene, C=CC=C ⇌ Cc1ccc(C2CC=CCC2C2CC2)cc1 | Diels-Alder reaction with 1,3-butadiene | -1.622 | -0.959 |
| Cc1ccc(C=CC2CC2)cc1 + water, O ⇌ Cc1ccc(C(O)CC2CC2)cc1 | addition of water to the C=C bond | -0.350 | 0.152 |
| Cc1ccc(C=CC2CCC2)cc1 + methane, C ⇌ vinylcyclobutane, C=CC1CCC1 + Cc1ccc(C)cc1 | exchange of groups with methane | 0.321 | 0.222 |
| Cc1ccc(C=CC2CCC2)cc1 + chlorine, ClCl ⇌ Cc1ccc(C=CC2CC(Cl)C2)cc1 + hydrogen chloride, Cl | chlorination of a saturated carbon | -1.367 | -1.326 |
| Cc1ccc(C=CC2CCC2)cc1 + hydrogen chloride, Cl ⇌ Cc1ccc(C(Cl)CC2CCC2)cc1 | addition of hydrogen chloride to the C=C bond | -0.540 | -0.055 |
| Cc1ccc(C=CC2CCC2)cc1 + bromine, BrBr ⇌ Cc1ccc(C(Br)C(Br)C2CCC2)cc1 | addition of bromine to the C=C bond | -1.150 | -0.615 |
| Cc1ccc(C=CC2CCC2)cc1 + water, O ⇌ Cc1ccc(CC(O)C2CCC2)cc1 | addition of water to the C=C bond | -0.396 | 0.116 |
| Cc1ccc(C=CC2CCC2)cc1 + 1,3-butadiene, C=CC=C ⇌ Cc1ccc(C2CC=CCC2C2CCC2)cc1 | Diels-Alder reaction with 1,3-butadiene | -1.618 | -0.938 |
| Cc1ccc(C=CC2CCC2)cc1 + hydrogen bromide, Br ⇌ Cc1ccc(C(Br)CC2CCC2)cc1 | addition of hydrogen bromide to the C=C bond | -0.640 | -0.153 |
| Cc1ccc(C=CC2CCC2)cc1 + hydrogen, [H][H] ⇌ CCC(C)C=Cc1ccc(C)cc1 | opening of the four-membered ring with hydrogen | -1.526 | -1.206 |
| Cc1ccc(C=CCCl)cc1 + hydrogen chloride, Cl ⇌ Cc1ccc(CC(Cl)CCl)cc1 | addition of hydrogen chloride to the C=C bond | -0.597 | -0.093 |
| Cc1ccc(C=CCCl)cc1 + nitric acid, O[N+](=O)[O-] ⇌ Cc1ccc(C=CCCl)c([N+](=O)[O-])c1 + water, O | nitration of the aromatic ring with nitric acid | -1.186 | -1.113 |
| Cc1ccc(C=CCCl)cc1 + water, O ⇌ Cc1ccc(CC(O)CCl)cc1 | addition of water to the C=C bond | -0.450 | 0.069 |
| Cc1ccc(C=CCCl)cc1 + water, O ⇌ Cc1ccc(C=CCO)cc1 + hydrogen chloride, Cl | exchange of chlorine for hydroxyl | 0.257 | 0.275 |
| Cc1ccc(C=CCCl)cc1 + bromine, BrBr ⇌ Cc1ccc(C(Br)C(Br)CCl)cc1 | addition of bromine to the C=C bond | -1.102 | -0.568 |
| Cc1ccc(C=CCCl)cc1 + hydrogen bromide, Br ⇌ Cc1ccc(CC(Br)CCl)cc1 | addition of hydrogen bromide to the C=C bond | -0.688 | -0.179 |
| Cc1ccc(C=CCCl)cc1 + hydrogen chloride, Cl ⇌ Cc1ccc(C(Cl)CCCl)cc1 | addition of hydrogen chloride to the C=C bond | -0.583 | -0.091 |
| Cc1ccc(C=CCCl)cc1 + hydrogen bromide, Br ⇌ Cc1ccc(C(Br)CCCl)cc1 | addition of hydrogen bromide to the C=C bond | -0.680 | -0.185 |
| ClC=CBr + bromine, BrBr ⇌ ClC(Br)C(Br)Br | addition of bromine to the C=C bond | -0.901 | -0.410 |
| ClC=CBr + hydrogen, [H][H] ⇌ ClCCBr | hydrogenation of the C=C bond | -1.429 | -1.062 |
| ClC=CBr + hydrogen bromide, Br ⇌ ClCC(Br)Br | addition of hydrogen bromide to the C=C bond | -0.656 | -0.197 |
| ClC=CBr + water, O ⇌ OC(Cl)CBr | addition of water to the C=C bond | -0.706 | -0.211 |
| ClC=CBr + hydrogen bromide, Br ⇌ ClC(Br)CBr | addition of hydrogen bromide to the C=C bond | -0.687 | -0.228 |
| ClC=CBr + hydrogen chloride, Cl ⇌ ClC(Cl)CBr | addition of hydrogen chloride to the C=C bond | -0.610 | -0.151 |
| ClC=CBr + water, O ⇌ OC(Br)CCl | addition of water to the C=C bond | -0.663 | -0.170 |
| ClC=CBr + hydrogen chloride, Cl ⇌ ClC=CCl + hydrogen bromide, Br | exchange of bromine for chlorine | 0.055 | 0.072 |